Proton affinities of O=C(Cc1ccccc1)C[N+](=O)[O-], computed (gas phase, 298.15 K, ±0.6 kcal/mol):

| ion formed | atom | proton affinity (kcal/mol) |
| --- | --- | --- |
| O=[N+]([O-])CC(=[OH+])Cc1ccccc1 | O | 195.0 |